Geometry and vibrations, computed (gas phase, Å, at the energy minimum)

O=C(O[C@@H]1C[C@@H](C(F)F)CCNCO1)C1CCCC1, C13H21F2NO3:

Harmonic vibrations (cm^-1): 19, 26, 40, 55, 68, 76, 104, 132, 150, 174, 209, 230, 236, 261, 290, 301, 319, 332, 375, 422, 459, 490, 517, 531, 540, 572, 608, 643, 670, 689, 741, 778, 799, 837, 839, 867, 882, 890, 925, 928, 942, 956, 976, 994, 999, 1016, 1028, 1033, 1044, 1056, 1085, 1108, 1113, 1143, 1164, 1170, 1172, 1194, 1202, 1211, 1211, 1232, 1234, 1266, 1279, 1298, 1299, 1317, 1319, 1343, 1346, 1353, 1355, 1359, 1379, 1391, 1399, 1401, 1415, 1417, 1428, 1434, 1447, 1488, 1493, 1497, 1498, 1500, 1504, 1517, 1519, 1526, 1786, 3015, 3040, 3043, 3048, 3054, 3057, 3063, 3065, 3069, 3072, 3082, 3089, 3098, 3103, 3104, 3108, 3113, 3121, 3125, 3145, 3565
Zero-point energy: 903.6 kJ/mol
Entropy at 298.15 K (vibrations below 60 cm^-1 counted as 60): 577.7 J/(mol K)
Rotational constants (GHz): 0.705, 0.176, 0.156

40
O=C(O[C@@H]1C[C@@H](C(F)F)CCNCO1)C1CCCC1
C 1.432 0.116 1.659
C -2.687 -2.209 -0.841
C -0.444 -1.197 -1.107
H -0.022 2.079 -1.236
H -3.165 -1.126 -2.643
C 2.591 2.440 1.579
C -1.230 -3.054 -2.642
H 0.318 3.796 1.100
C -1.202 -2.493 -1.204
H -4.465 -2.204 -2.122
C -0.301 2.379 -0.225
H 2.554 2.125 4.244
H 1.203 0.540 -0.470
C 2.033 3.001 0.261
H -0.764 -3.184 -0.489
H -2.800 -1.328 -0.211
H 2.779 3.289 2.244
C 0.604 0.269 0.398
H -0.683 -3.992 -2.716
H 2.361 -0.400 1.417
O -0.435 1.185 0.565
H 2.623 3.885 0.015
F 1.564 0.422 4.477
H -1.297 2.811 -0.231
H -3.084 -3.063 -0.291
H 0.870 -0.519 2.344
C -3.384 -2.097 -2.194
C -2.713 -3.202 -3.004
H -0.757 -2.335 -3.309
H 3.566 1.991 1.377
C 2.355 1.205 3.695
N 0.623 3.358 0.244
H 2.198 2.299 -0.556
O -0.309 -0.388 -1.991
O 0.035 -1.015 0.145
H -2.889 -3.124 -4.075
H -3.089 -4.173 -2.674
F 3.542 0.546 3.558
H 0.755 1.921 2.562
C 1.716 1.447 2.347

O=C(O[C@@H]1C[C@H](C(F)F)CCNCO1)C1CCCC1, C13H21F2NO3:

Harmonic vibrations (cm^-1): 21, 24, 42, 62, 69, 76, 86, 139, 147, 201, 211, 240, 246, 261, 273, 301, 333, 374, 384, 401, 439, 469, 510, 536, 561, 578, 609, 632, 654, 674, 702, 757, 809, 836, 841, 864, 884, 895, 926, 932, 951, 966, 980, 995, 1016, 1023, 1034, 1038, 1062, 1074, 1097, 1104, 1112, 1131, 1153, 1164, 1168, 1194, 1198, 1215, 1219, 1233, 1235, 1271, 1277, 1295, 1303, 1310, 1325, 1325, 1340, 1350, 1354, 1358, 1367, 1388, 1394, 1398, 1404, 1414, 1422, 1442, 1445, 1486, 1487, 1489, 1498, 1498, 1499, 1512, 1518, 1523, 1789, 3020, 3038, 3040, 3042, 3047, 3052, 3053, 3054, 3055, 3072, 3082, 3085, 3088, 3104, 3109, 3113, 3116, 3121, 3126, 3134, 3578
Zero-point energy: 903.0 kJ/mol
Entropy at 298.15 K (vibrations below 60 cm^-1 counted as 60): 577.0 J/(mol K)
Rotational constants (GHz): 0.778, 0.167, 0.149

40
O=C(O[C@@H]1C[C@H](C(F)F)CCNCO1)C1CCCC1
H -1.497 3.725 -1.619
C -1.279 3.199 -2.545
H -2.676 0.858 -4.529
H -1.450 2.036 -4.992
N -0.916 -1.101 2.927
F 4.302 -0.793 2.222
H -1.364 0.076 -2.673
H 2.029 -1.413 -0.004
H -1.955 0.025 1.560
H 0.153 -2.254 4.246
H -0.846 -3.158 3.125
O 0.579 0.608 -0.659
H 0.678 2.210 -2.533
H -3.164 2.155 -2.472
C 0.516 -0.062 0.601
H -0.084 0.406 -3.826
O -1.257 1.774 -0.074
C 2.015 -1.398 2.157
C 3.447 -1.847 2.327
C -1.936 1.556 -4.140
H -0.449 -0.271 3.259
H 0.761 -2.957 1.354
H -0.783 3.892 -3.225
C 1.072 -2.601 2.334
H -3.107 3.375 -3.747
H 1.850 -0.672 2.961
F 3.631 -2.365 3.573
C -2.522 2.623 -3.221
H -2.141 -1.746 1.400
H 2.629 0.085 0.711
C -0.364 1.986 -2.310
H 1.609 -3.417 2.821
C -0.161 -2.311 3.203
H 3.758 -2.602 1.603
C -0.423 1.485 -0.895
H 0.298 0.682 1.371
C -1.448 -0.937 1.619
C 1.874 -0.695 0.805
C -0.891 0.865 -3.260
O -0.490 -1.021 0.545

O=C(O)CCO/C=C/[N+](=O)[O-], C5H7NO5:

Harmonic vibrations (cm^-1): 34, 39, 51, 105, 130, 159, 255, 271, 322, 357, 473, 525, 537, 592, 647, 670, 734, 789, 809, 836, 871, 995, 1018, 1030, 1048, 1109, 1182, 1241, 1276, 1277, 1297, 1330, 1333, 1400, 1421, 1448, 1461, 1508, 1577, 1693, 1825, 3044, 3069, 3101, 3131, 3233, 3285, 3768
Zero-point energy: 348.8 kJ/mol
Entropy at 298.15 K (vibrations below 60 cm^-1 counted as 60): 438.3 J/(mol K)
Rotational constants (GHz): 3.555, 0.376, 0.374

18
O=C(O)CCO/C=C/[N+](=O)[O-]
H 1.969 1.337 -0.283
O -1.268 -0.939 2.252
H -2.852 -2.579 2.184
C 0.398 -0.742 -0.013
H 0.361 -2.781 0.627
O -2.284 -2.757 1.423
H -0.860 -2.394 -0.573
C -0.097 1.351 -0.957
O 0.562 3.846 -1.706
C -1.329 -1.811 1.428
H -0.849 1.966 -1.428
H 0.771 -0.275 0.900
N 1.430 3.181 -1.156
O 2.566 3.575 -0.918
O -0.537 0.135 -0.643
C -0.344 -2.013 0.305
H 1.227 -0.931 -0.697
C 1.135 1.831 -0.745

COC(=O)[C@@H]1CCCC[C@H]1OC, C9H16O3:

Harmonic vibrations (cm^-1): 29, 55, 89, 117, 140, 158, 175, 220, 229, 261, 296, 330, 371, 401, 437, 463, 527, 537, 731, 763, 810, 855, 870, 914, 923, 964, 979, 1036, 1061, 1069, 1085, 1123, 1142, 1155, 1165, 1185, 1188, 1208, 1226, 1231, 1248, 1283, 1286, 1322, 1353, 1365, 1370, 1382, 1388, 1405, 1426, 1479, 1482, 1492, 1493, 1496, 1498, 1504, 1508, 1510, 1516, 1788, 2997, 3005, 3023, 3028, 3033, 3034, 3063, 3065, 3068, 3080, 3082, 3087, 3091, 3138, 3147, 3178
Zero-point energy: 647.4 kJ/mol
Entropy at 298.15 K (vibrations below 60 cm^-1 counted as 60): 466.0 J/(mol K)
Rotational constants (GHz): 1.249, 0.714, 0.510

28
COC(=O)[C@@H]1CCCC[C@H]1OC
C -1.951 1.175 1.318
H 2.484 0.834 -1.902
H -2.073 0.306 -0.650
H -1.136 3.150 1.650
H 3.789 0.428 -0.765
H -0.019 -0.851 1.288
H 1.092 2.677 0.635
C 0.430 1.857 0.917
H -2.412 -0.832 0.647
H 0.017 -4.752 -0.469
O -0.138 -1.379 -1.905
C 0.609 0.694 -0.048
O -0.117 -2.768 -0.143
H 0.882 -3.753 -1.671
C -1.022 2.325 0.946
O 1.931 0.182 -0.019
C -0.313 -0.458 0.313
H -1.727 0.845 2.336
C 2.812 0.893 -0.861
C -1.775 0.004 0.358
H 0.735 1.522 1.912
H -2.990 1.505 1.310
H 2.893 1.944 -0.573
C -0.165 -1.554 -0.712
H -0.883 -3.864 -1.732
C -0.019 -3.852 -1.073
H 0.367 1.015 -1.069
H -1.301 2.708 -0.040

NCc1ccc2ccccc2n1, C10H10N2:

Harmonic vibrations (cm^-1): 22, 101, 164, 171, 196, 284, 343, 398, 439, 480, 512, 528, 540, 628, 654, 711, 754, 786, 796, 827, 885, 903, 916, 948, 973, 986, 993, 1001, 1037, 1121, 1140, 1159, 1167, 1184, 1222, 1233, 1281, 1325, 1368, 1392, 1407, 1415, 1461, 1482, 1509, 1545, 1613, 1650, 1668, 1681, 3029, 3075, 3174, 3176, 3189, 3193, 3202, 3211, 3501, 3574
Zero-point energy: 474.5 kJ/mol
Entropy at 298.15 K (vibrations below 60 cm^-1 counted as 60): 406.0 J/(mol K)
Rotational constants (GHz): 2.221, 0.647, 0.505

22
NCc1ccc2ccccc2n1
H -3.316 0.482 -1.213
C -2.171 -2.270 0.422
H -0.160 -2.550 1.123
C -0.785 1.454 -0.970
H 3.129 0.460 2.039
N 0.914 -0.331 0.374
H -1.441 2.142 -1.488
C -3.067 -1.405 -0.242
H 3.318 1.122 -0.793
H 0.948 2.699 -1.073
H 2.878 2.208 0.497
H -2.521 -3.228 0.779
C -0.396 -0.653 0.153
C -2.636 -0.187 -0.703
C 2.809 1.168 0.174
C 1.350 0.828 -0.055
H 3.345 -0.636 0.890
N 3.527 0.334 1.117
C 0.525 1.760 -0.743
H -4.094 -1.707 -0.388
C -0.863 -1.904 0.616
C -1.293 0.213 -0.516

COC(=O)c1onnc1Cl, C4H3ClN2O3:

Harmonic vibrations (cm^-1): 41, 115, 116, 152, 216, 235, 282, 331, 409, 466, 565, 636, 698, 733, 791, 822, 983, 1006, 1116, 1186, 1191, 1219, 1274, 1377, 1411, 1481, 1498, 1506, 1626, 1793, 3073, 3158, 3194
Zero-point energy: 207.6 kJ/mol
Entropy at 298.15 K (vibrations below 60 cm^-1 counted as 60): 399.3 J/(mol K)
Rotational constants (GHz): 1.908, 0.881, 0.605

13
COC(=O)c1onnc1Cl
N -0.369 1.798 2.568
H -0.728 -0.826 -2.719
H -0.698 -2.279 -1.702
N 0.890 1.816 2.589
C 1.380 1.085 1.536
C 0.229 -0.242 -0.360
Cl 3.033 0.899 1.268
O 1.205 -0.634 -0.944
C 0.311 0.603 0.848
O -1.033 -0.496 -0.691
H -2.246 -1.434 -1.997
O -0.796 1.028 1.464
C -1.178 -1.317 -1.861